Reaction enthalpies from bond strengths (calculated, gas phase, 298.15 K, bond dissociation enthalpies in kJ/mol, machine-learned potential, ±2 kJ/mol)

C=CC=CC=Cc1cccs1 + hydrogen ([H][H]) -> ethylene (C=C) + C=CC=Cc1cccs1; broken C-C in C=CC=CC=Cc1cccs1 493.7, H-H in hydrogen ([H][H]) 435.4; formed C-H in ethylene (C=C) 462.1, C-H in C=CC=Cc1cccs1 468.4; ΔH 929.1 - 930.5 = -1.4 kJ/mol

C=CC=CCF + bromine (BrBr) -> FCC=CC=CBr + hydrogen bromide (Br); broken C-H in C=CC=CCF 468.0, Br-Br in bromine (BrBr) 192.5; formed C-Br in FCC=CC=CBr 339.7, H-Br in hydrogen bromide (Br) 364.7; ΔH 660.5 - 704.4 = -43.9 kJ/mol

C=CC=CCOC + chloromethane (CCl) -> C=C(C)C=CCOC + hydrogen chloride (Cl); broken C-H in C=CC=CCOC 424.1, C-Cl in chloromethane (CCl) 349.7; formed C-C in C=C(C)C=CCOC 387.4, H-Cl in hydrogen chloride (Cl) 431.1; ΔH 773.8 - 818.5 = -44.7 kJ/mol

C=CC=CCl + chloromethane (CCl) -> CC=CCl + vinyl chloride (C=CCl); broken C-C in C=CC=CCl 489.5, C-Cl in chloromethane (CCl) 349.7; formed C-C in CC=CCl 431.6, C-Cl in vinyl chloride (C=CCl) 396.0; ΔH 839.2 - 827.6 = 11.6 kJ/mol

C=CC=Cc1ccc(C#N)cc1 + bromine (BrBr) -> N#Cc1ccc(C=CBr)cc1 + C=CBr; broken C-C in C=CC=Cc1ccc(C#N)cc1 488.8, Br-Br in bromine (BrBr) 192.5; formed C-Br in N#Cc1ccc(C=CBr)cc1 332.2, C-Br in C=CBr 333.9; ΔH 681.3 - 666.1 = 15.2 kJ/mol